Computed bonds broken and formed (isolated molecules, 298.15 K, bond dissociation enthalpies in kJ/mol, ±2 kJ/mol)

COC(=O)c1cscc1C(C)=O + methane (C) -> CC(=O)c1cscc1C + methyl formate (COC=O): ΔH 21 kJ/mol
  broken: C-C in COC(=O)c1cscc1C(C)=O 443, C-H in methane (C) 438
  formed: C-C in CC(=O)c1cscc1C 444, C-H in methyl formate (COC=O) 416

C=Cc1[nH]ncc1C + chloromethane (CCl) -> methane (C) + C=Cc1[nH]nc(Cl)c1C: ΔH -19 kJ/mol
  broken: H-C in C=Cc1[nH]ncc1C 491, C-Cl in chloromethane (CCl) 350
  formed: H-C in methane (C) 438, C-Cl in C=Cc1[nH]nc(Cl)c1C 422